Reaction energies (computed, gas phase, 298.15 K, ±3 kJ/mol):

reaction: type | ΔH (kJ/mol)
CC(=O)Oc1cccc(C(=O)NCC(C)C)c1 + ClCl -> CC(C)CNC(=O)c1cccc(OC(=O)CCl)c1 + Cl: chlorination of a saturated carbon | -94
CC(=O)Oc1cccc(C(=O)NCC(C)C)c1 + O -> CC(=O)Oc1cccc(C(=O)O)c1 + CC(C)CN: hydrolysis of the C(=O)-N bond | 29
CC(C)CC=CC(N)=O + O -> CC(C)CC=CC(=O)O + N: hydrolysis of the C(=O)-N bond | -6
CC(C)CC=CC(N)=O + ClCl -> CC(C)C(Cl)C=CC(N)=O + Cl: chlorination of a saturated carbon | -133
C=C(C)C(=N)CC(N)=O + O -> CC(C)(O)C(=N)CC(N)=O: addition of water to the C=C bond | -51
C=C(C)C(=N)CC(N)=O + ClCl -> C=C(C)C(=N)C(Cl)C(N)=O + Cl: chlorination of a saturated carbon | -95
C#CCNC(=O)C(CCl)Cc1ccccc1 -> C#CCNC(=O)C(=C)Cc1ccccc1 + Cl: loss of hydrogen chloride | 60
C#CCNC(=O)C(CCl)Cc1ccccc1 + C -> C#CCNC(C)=O + ClCCCc1ccccc1: exchange of groups with methane | 19
C#CCC(=O)N(c1ccccc1)C(F)F + ClCl -> C#CCC(=O)N(c1cccc(Cl)c1)C(F)F + Cl: chlorination of the aromatic ring | -119
C#CCC(=O)N(c1ccccc1)C(F)F + C -> C#CCC + O=CN(c1ccccc1)C(F)F: exchange of groups with methane | 24
CC(=O)NC1CC(C#N)CO1 + ClCl -> CC(=O)NC1(Cl)CC(C#N)CO1 + Cl: chlorination of a saturated carbon | -133
CC(=O)NC1CC(C#N)CO1 + ClCl -> CC(=O)NC1CC(C#N)C(Cl)O1 + Cl: chlorination of a saturated carbon | -135
CC(O)C(=O)CC=O + O -> CC(O)C(=O)CC(O)O: hydration of the carbonyl group | -45
CC(O)C(=O)CC=O -> CC(=O)C(=O)CC=O + [H][H]: loss of hydrogen from the alcohol | 76
NNC(=S)NCF + ClCl -> NNC(=S)NC(F)Cl + Cl: chlorination of a saturated carbon | -123
CSC(C#N)CCl + ClCl -> CSC(Cl)(C#N)CCl + Cl: chlorination of a saturated carbon | -99
CSC(C#N)CCl + O -> CSC(C#N)CO + Cl: exchange of chlorine for hydroxyl | 12
CCNC(=O)c1cccc(C(=O)OC)c1 + ClCl -> COC(=O)c1cccc(C(=O)NCCCl)c1 + Cl: chlorination of a saturated carbon | -122
CCNC(=O)c1cccc(C(=O)OC)c1 + ClCl -> CCNC(=O)c1cccc(C(=O)OCCl)c1 + Cl: chlorination of a saturated carbon | -113
CC(C)(C)c1cnccc1C#N + ClCl -> CC(C)(CCl)c1cnccc1C#N + Cl: chlorination of a saturated carbon | -118
CC(C)(C)c1cnccc1C#N + ClCl -> CC(C)(C)c1c(C#N)ccnc1Cl + Cl: chlorination of the aromatic ring | -91
CS(=O)(=O)c1cc(C(F)(F)F)on1 + O[N+](=O)[O-] -> CS(=O)(=O)c1noc(C(F)(F)F)c1[N+](=O)[O-] + O: nitration of the aromatic ring with nitric acid | -56
CS(=O)(=O)c1cc(C(F)(F)F)on1 + C -> Cc1cc(S(C)(=O)=O)no1 + FC(F)F: exchange of groups with methane | -22